Geometry (computed, isolated molecules, Å, at the energy minimum)

28
C11H15NO
C 0.5648 -1.5387 -1.2762
H 2.5278 -0.7519 -1.5374
C -1.2127 1.6628 1.3232
H -1.9386 -0.4761 3.8412
H 3.0353 1.2442 -2.6726
C 1.5159 -0.3827 -1.3228
H 1.5451 0.1440 -0.3642
H 1.6770 2.2284 -3.2633
C -0.8279 0.7434 0.3573
C -0.4259 -1.6301 -0.3751
C -1.6197 -0.1294 2.8666
H 0.7231 -2.1731 -3.3080
C -0.8154 -0.6290 0.6285
O 1.1230 0.5105 -2.3545
C 2.0208 1.5916 -2.4532
H 0.0572 -3.4009 -2.2237
N -2.0488 2.1604 3.5473
H -1.2590 -2.0997 2.1272
C -1.6044 1.2400 2.5941
C -1.2390 -1.0425 1.8952
H -1.0158 -2.5420 -0.3747
H -1.2280 2.7191 1.0855
H 2.0451 2.1697 -1.5235
H 1.7898 -3.0345 -2.2105
H -1.6688 3.0852 3.4341
C 0.7917 -2.6026 -2.3072
H -0.5575 1.0895 -0.6316
H -1.9552 1.8442 4.4981
SMILES: COC/C(C)=C\c1ccc(N)cc1